# Calculated geometry and vibrations (isolated molecules, Å, at the energy minimum)

## CC(C)c1c(O)cccc1Br, C9H11BrO

22
C9H11BrO
H 0.1376 -0.8498 -2.7204
C -0.8845 -0.5467 1.4145
C -0.1487 -0.0560 0.3324
H -1.3020 -2.3197 -1.9538
Br -0.7493 0.2568 3.1315
O 0.3613 -0.2946 -1.9702
H 2.3738 0.4150 -0.8735
C 0.3389 2.3002 -0.4319
H -2.5695 -3.1170 0.0213
H 2.5581 -0.0745 0.8144
H 0.9847 3.1594 -0.2498
H -2.2923 -1.9591 2.2024
C -1.7512 -1.6319 1.3284
C -0.3365 -0.7391 -0.8817
H 2.8922 1.5911 0.3368
H 0.7457 1.4615 1.4717
C -1.9016 -2.2727 0.1102
C 0.7900 1.1261 0.4379
H 0.3886 2.0532 -1.4896
H -0.6840 2.5893 -0.1919
C 2.2415 0.7351 0.1570
C -1.1928 -1.8266 -0.9958

Frequencies (harmonic, cm-1): 54, 78, 167, 170, 210, 222, 243, 246, 298, 329, 332, 375, 417, 472, 552, 569, 577, 627, 742, 754, 790, 879, 880, 913, 937, 975, 977, 1068, 1103, 1147, 1153, 1172, 1182, 1236, 1270, 1303, 1324, 1359, 1392, 1400, 1419, 1482, 1494, 1504, 1507, 1514, 1525, 1625, 1646, 3039, 3041, 3094, 3108, 3111, 3138, 3143, 3168, 3202, 3221, 3838
Zero-point energy: 4.880 eV
Entropy at 298.15 K (vibrations below 60 cm^-1 counted as 60): 438.5 J/(mol K)
Rotational constants (GHz): 1.074, 0.653, 0.445

## CP(C)(=O)C/C=C/Cc1ccccc1, C12H17OP

31
C12H17OP
C 1.6159 1.4152 1.5909
H -2.6011 -0.7308 -4.4397
C -2.0321 -0.6660 -0.6247
C -1.9231 0.5193 -1.3555
C 1.7675 -1.2768 0.6197
H 2.3415 1.6244 0.8022
H 3.6069 0.2047 3.6105
C -2.1311 0.4804 -2.7312
P 1.7999 -0.3100 2.1376
C 0.2153 1.6404 1.1159
H -1.6789 2.6405 -1.3414
H 3.7107 -1.4525 3.0024
H 1.9083 -2.3259 0.8754
H -2.7983 -2.8201 -3.1281
H 2.5511 -0.9637 -0.0699
H -2.2100 1.9686 0.1974
H 0.7969 -1.1582 0.1402
H -1.8635 -0.6492 0.4456
C 3.4992 -0.4209 2.7261
C -2.3495 -1.8609 -1.2573
C -0.1290 1.7420 -0.1682
H 4.2074 -0.0981 1.9637
H -2.4370 -2.7689 -0.6772
H 0.6432 1.7116 -0.9323
O 0.7879 -0.7171 3.1334
H -0.5556 1.6380 1.8783
H -2.0501 1.3933 -3.3078
C -1.5466 1.8040 -0.6533
H 1.8510 2.0443 2.4522
C -2.4433 -0.7172 -3.3703
C -2.5537 -1.8902 -2.6348

Frequencies (harmonic, cm-1): 17, 25, 49, 66, 86, 171, 173, 188, 199, 223, 255, 271, 288, 321, 332, 356, 408, 411, 480, 541, 580, 628, 672, 713, 729, 744, 761, 786, 801, 855, 863, 864, 895, 914, 929, 932, 952, 990, 994, 1006, 1018, 1049, 1055, 1086, 1099, 1147, 1172, 1199, 1219, 1225, 1232, 1249, 1303, 1324, 1328, 1335, 1340, 1359, 1365, 1446, 1457, 1461, 1466, 1476, 1484, 1490, 1532, 1633, 1652, 1716, 3036, 3040, 3041, 3044, 3088, 3094, 3129, 3133, 3137, 3141, 3142, 3161, 3164, 3170, 3185, 3194, 3206
Zero-point energy: 7.098 eV
Entropy at 298.15 K (vibrations below 60 cm^-1 counted as 60): 517.3 J/(mol K)
Rotational constants (GHz): 1.197, 0.298, 0.266

## CP(C)(=O)C/C=C\Cc1ccccc1, C12H17OP

31
C12H17OP
H 4.1880 1.1336 -0.1875
H 0.4806 -0.8505 2.7952
H 2.5288 0.3590 2.3952
H 2.9785 -2.7618 -0.1454
C -0.7266 0.3188 1.5719
C -1.9964 0.8540 -0.4928
P 2.4396 -0.4553 0.1408
H -2.2409 -1.1144 -3.2441
C -1.6066 0.0139 -1.5374
H 1.7507 1.4867 1.2900
H 4.6288 -0.4609 -0.8089
C -3.8949 -0.1265 -2.2972
C -4.2881 0.7083 -1.2579
C 4.1598 0.0651 0.0209
C 0.4617 -0.0774 2.0362
H -4.6277 -0.5044 -2.9964
H 4.7090 -0.1402 0.9389
H -1.6133 -0.1440 1.9915
H -3.6488 1.8528 0.4418
H -1.3504 2.2627 0.9700
H 3.0412 -2.3118 1.5744
H -0.0497 1.5850 -0.0170
H 1.4747 -2.5410 0.7621
H -0.5604 -0.2483 -1.6385
C 1.7988 0.4376 1.5872
C -2.5529 -0.4696 -2.4342
H -5.3275 0.9844 -1.1461
C -3.3408 1.1955 -0.3622
C -0.9755 1.3468 0.5045
O 1.6652 -0.2153 -1.0954
C 2.4954 -2.1829 0.6401

Frequencies (harmonic, cm-1): 26, 40, 52, 73, 89, 152, 163, 178, 204, 243, 250, 276, 295, 332, 349, 368, 412, 455, 494, 556, 602, 628, 658, 705, 716, 746, 761, 763, 815, 846, 864, 868, 885, 922, 936, 944, 954, 973, 994, 998, 1017, 1019, 1052, 1065, 1102, 1165, 1172, 1203, 1216, 1232, 1243, 1248, 1280, 1324, 1330, 1335, 1335, 1371, 1429, 1452, 1460, 1462, 1466, 1476, 1478, 1489, 1534, 1632, 1653, 1701, 3026, 3042, 3043, 3045, 3096, 3108, 3135, 3138, 3141, 3143, 3145, 3162, 3166, 3174, 3182, 3191, 3203
Zero-point energy: 7.109 eV
Entropy at 298.15 K (vibrations below 60 cm^-1 counted as 60): 514.9 J/(mol K)
Rotational constants (GHz): 1.313, 0.302, 0.272

## Cc1ccc(CC(=O)/C=C/CC#N)cc1, C13H13NO

28
C13H13NO
C 0.6642 1.4641 -1.9473
H 0.3539 -0.2870 4.5067
C -0.2302 -0.6877 -1.3003
H -0.6807 -2.7939 -1.4586
C -1.5126 -0.1374 -1.3464
C -0.4060 -2.2897 0.5795
H 0.1020 4.0155 -2.3263
C -0.6124 2.0161 -1.9985
C -0.8253 3.4500 -2.3921
C 2.1164 -0.1476 3.4039
O -1.3466 -2.9678 0.9384
C -0.0451 -2.1251 -0.8819
C 1.0068 -0.9421 3.9274
H 1.2552 -0.9379 1.1578
N 2.9880 0.4711 2.9646
H -2.3671 -0.7575 -1.1054
C 0.8542 0.1293 -1.6017
H 1.8573 -0.2770 -1.5672
H -1.1886 3.5204 -3.4179
H -1.5632 3.9274 -1.7491
C -1.6983 1.1933 -1.6913
H 1.4069 -1.6768 4.6281
C 0.4481 -1.5461 1.5476
H -0.6114 -2.2473 3.1940
H -2.7002 1.6022 -1.7210
H 0.9972 -2.4173 -1.0236
C 0.2154 -1.6335 2.8568
H 1.5221 2.0826 -2.1763

Frequencies (harmonic, cm-1): 10, 18, 28, 32, 68, 86, 124, 159, 201, 204, 268, 312, 355, 356, 374, 404, 413, 458, 510, 582, 637, 651, 676, 727, 758, 810, 828, 854, 859, 876, 932, 948, 964, 968, 987, 1010, 1013, 1039, 1042, 1066, 1115, 1137, 1204, 1217, 1227, 1242, 1245, 1299, 1305, 1328, 1339, 1351, 1375, 1418, 1445, 1466, 1474, 1496, 1503, 1555, 1624, 1665, 1692, 1757, 2303, 3040, 3051, 3052, 3089, 3106, 3122, 3128, 3167, 3168, 3174, 3178, 3182, 3186
Zero-point energy: 6.139 eV
Entropy at 298.15 K (vibrations below 60 cm^-1 counted as 60): 519.3 J/(mol K)
Rotational constants (GHz): 0.794, 0.357, 0.281

## Cc1cc(S)[nH]n1, C4H6N2S

13
C4H6N2S
S -3.0261 0.7315 0.6591
H 2.8351 -0.3197 -0.3848
C 0.7503 -0.1916 -0.0313
H 2.2072 -1.5907 0.6707
C 1.9964 -0.9889 -0.2124
H 1.9090 -1.6639 -1.0628
H -3.4621 0.6835 -0.6062
N 0.7811 1.1380 -0.1183
C -0.5565 -0.6510 0.2385
C -1.3294 0.4881 0.3045
H -0.8960 -1.6628 0.3686
N -0.4858 1.5261 0.0907
H -0.7232 2.5013 0.0835

Frequencies (harmonic, cm-1): 86, 149, 177, 225, 320, 381, 460, 521, 654, 690, 703, 818, 958, 989, 1005, 1016, 1069, 1136, 1191, 1266, 1399, 1411, 1454, 1490, 1495, 1508, 1580, 2683, 3047, 3112, 3145, 3269, 3673
Zero-point energy: 2.671 eV
Entropy at 298.15 K (vibrations below 60 cm^-1 counted as 60): 352.5 J/(mol K)
Rotational constants (GHz): 7.193, 1.290, 1.110

## C[C@H]1[C@H]2[C@@H](S)[C@@H]12, C5H8S

14
C5H8S
C 0.9885 -0.0535 0.2836
H -0.2910 1.4463 1.1921
H -1.3704 -1.0974 -1.7060
C -0.9550 -0.4605 -0.9332
S -2.1642 0.8006 -0.4552
C 0.7315 1.0918 1.2354
H 0.2224 -2.2085 -0.0491
H 1.3992 1.9211 1.0017
H 0.9406 0.7698 2.2556
H -3.0914 -0.0595 -0.0184
H 1.0644 -0.4076 -1.9997
C 0.4883 -0.1675 -1.1230
H 2.0074 -0.4261 0.3717
C 0.0297 -1.1492 -0.0556

Frequencies (harmonic, cm-1): 145, 158, 212, 234, 320, 426, 518, 688, 743, 772, 793, 877, 929, 963, 982, 1033, 1091, 1097, 1165, 1212, 1220, 1235, 1353, 1360, 1416, 1475, 1509, 1512, 2698, 3044, 3092, 3107, 3132, 3178, 3228, 3241
Zero-point energy: 3.109 eV
Entropy at 298.15 K (vibrations below 60 cm^-1 counted as 60): 338.4 J/(mol K)
Rotational constants (GHz): 4.717, 2.377, 1.815